**Computed conformers (gas phase, atoms numbered as in the SMILES, hydrogens last, ±0.004 eV)**

CCC1=C[C@H](CF)C1:

| conformer | shape | relative energy (eV) |
| --- | --- | --- |
| 1 | C1-C2-C3-C4 122°; C4-C5-C6-F7 -170° | 0.000 |
| 2 | C1-C2-C3-C4 -121°; C4-C5-C6-F7 -170° | 0.002 |
| 3 | C1-C2-C3-C4 121°; C4-C5-C6-F7 -51° | 0.030 |
| 4 | C1-C2-C3-C4 -120°; C4-C5-C6-F7 -51° | 0.034 |

Nc1csc(Cc2ccccc2)n1:

| conformer | shape | relative energy (eV) |
| --- | --- | --- |
| 1 | H14-N1-C2-C3 -159°; S4-C5-C6-C7 -83°; C5-C6-C7-C8 124° | 0.000 |
| 2 | H14-N1-C2-C3 -29°; S4-C5-C6-C7 94°; C5-C6-C7-C8 69° | 0.003 |
| 3 | H14-N1-C2-C3 158°; S4-C5-C6-C7 -101°; C5-C6-C7-C8 -88° | 0.012 |
| 4 | H14-N1-C2-C3 158°; S4-C5-C6-C7 -105°; C5-C6-C7-C8 -112° | 0.024 |
| 5 | H14-N1-C2-C3 -30°; S4-C5-C6-C7 106°; C5-C6-C7-C8 149° | 0.039 |

NC(=O)CSCc1ccc(N)cc1:

| conformer | shape | relative energy (eV) |
| --- | --- | --- |
| 1 | H14-N1-C2-O3 -170°; N1-C2-C4-S5 -37°; C2-C4-S5-C6 -65°; C4-S5-C6-C7 -60°; S5-C6-C7-C8 -77° | 0.000 |
| 2 | H14-N1-C2-O3 -14°; N1-C2-C4-S5 -29°; C2-C4-S5-C6 -77°; C4-S5-C6-C7 67°; S5-C6-C7-C8 -99° | 0.000 |
| 3 | H14-N1-C2-O3 168°; N1-C2-C4-S5 39°; C2-C4-S5-C6 64°; C4-S5-C6-C7 63°; S5-C6-C7-C8 -100° | 0.003 |
| 4 | H14-N1-C2-O3 -166°; N1-C2-C4-S5 -78°; C2-C4-S5-C6 115°; C4-S5-C6-C7 -63°; S5-C6-C7-C8 -69° | 0.101 |